Torsional profiles (computed, isolated molecules, the rest relaxed at each angle, atoms numbered as in the SMILES, hydrogens last, ±0.4 kJ/mol)

O=C([C@@H]1CO1)[N+](=O)[O-]

O1-C2-N6-O7 angle (degrees)	energy (kJ/mol)
0	1
30	0
60	4
90	7
120	5
150	3
180	1
210	0
240	4
270	7
300	5
330	3

CC(C)[N@@]1C[C@@H]1c1ccccc1

C5-C6-C7-C8 angle (degrees)	energy (kJ/mol)
0	8
30	9
60	7
90	3
120	0
150	2
180	8
210	9
240	7
270	3
300	0
330	2

ClCc1c[nH]c2ccccc12

Cl1-C2-C3-C4 angle (degrees)	energy (kJ/mol)
0	4
30	5
60	6
90	1
120	0
150	9
180	21
210	9
240	0
270	1
300	6
330	5